Computed electron affinities of radicals (gas phase, 298.15 K, ±0.5 kcal/mol)

{"radical": "[NH]CC1COC(F)C1", "anion": "[NH-]CC1COC(F)C1", "electron_affinity_kcal_per_mol": 25.4}
{"radical": "[NH]Cc1cnc(F)cn1", "anion": "[NH-]Cc1cnc(F)cn1", "electron_affinity_kcal_per_mol": 32.3}
{"radical": "[CH2]C(=O)NC(=C)C1CC1", "anion": "C=C(NC([CH2-])=O)C1CC1", "electron_affinity_kcal_per_mol": 40.9}
{"radical": "C=C([N]C(C)=O)C1CC1", "anion": "C=C([N-]C(C)=O)C1CC1", "electron_affinity_kcal_per_mol": 55.8}
{"radical": "O=[N+]([O-])C([S])C1CCC1", "anion": "O=[N+]([O-])C([S-])C1CCC1", "electron_affinity_kcal_per_mol": 67.6}